**Bond strengths, computed (gas phase, 298.15 K, machine-learned potential, ±0.4 kcal/mol)**

C=CCC(C)(C)F

| bond | radicals formed | bond dissociation enthalpy (kcal/mol) |
| --- | --- | --- |
| C-C | [CH2]C=C (allyl radical) + C[C](C)F | 75.6 |
| C-H | C=C[CH]C(C)(C)F + [H] (hydrogen atom) | 88.5 |
| C-C | C=CC[C](C)F + [CH3] (methyl radical) | 91.3 |
| C-C | [CH]=C (vinyl radical) + [CH2]C(C)(C)F | 101.9 |
| C-H | [CH2]C(C)(F)CC=C + [H] (hydrogen atom) | 103.6 |
| C-H | C=[C]CC(C)(C)F + [H] (hydrogen atom) | 107.8 |
| C-H | [CH]=CCC(C)(C)F + [H] (hydrogen atom) | 111.0 |
| C-F | C=CC[C](C)C + [F] (fluorine atom) | 116.8 |

C=CCC(C)(C)N

| bond | radicals formed | bond dissociation enthalpy (kcal/mol) |
| --- | --- | --- |
| C-C | [CH2]C=C (allyl radical) + C[C](C)N | 67.6 |
| C-C | C=CC[C](C)N + [CH3] (methyl radical) | 81.7 |
| C-N | C=CC[C](C)C + [NH2] (amino radical) | 86.3 |
| C-H | C=C[CH]C(C)(C)N + [H] (hydrogen atom) | 88.2 |
| C-C | [CH]=C (vinyl radical) + [CH2]C(C)(C)N | 100.6 |
| N-H | C=CCC(C)(C)[NH] + [H] (hydrogen atom) | 100.7 |
| C-H | [CH2]C(C)(N)CC=C + [H] (hydrogen atom) | 101.8 |
| C-H | C=[C]CC(C)(C)N + [H] (hydrogen atom) | 107.1 |
| C-H | [CH]=CCC(C)(C)N + [H] (hydrogen atom) | 111.3 |